**Conformers (calculated, gas phase, atoms numbered as in the SMILES, hydrogens last, machine-learned potential, ±0.1 kcal/mol)**

**CNc1cccc(N(C)C#CN2OC[C@H](OC)[C@H]2CO)c1**

conformer: shape | energy above the lowest (kcal/mol)
- 1: C1-N2-C3-C4 -163°; C6-C7-N8-C9 2°; C14-C15-O16-C17 167°; C15-C18-C19-O20 -63°; C18-C19-O20-H41 178° | 0.00
- 2: C1-N2-C3-C4 163°; C6-C7-N8-C9 -179°; C14-C15-O16-C17 80°; C15-C18-C19-O20 55°; C18-C19-O20-H41 54° | 1.21
- 3: C1-N2-C3-C4 17°; C6-C7-N8-C9 178°; C14-C15-O16-C17 74°; C15-C18-C19-O20 49°; C18-C19-O20-H41 49°; hydrogen bond O20-H···O13 2.14 Å | 1.46
- 4: C1-N2-C3-C4 -19°; C6-C7-N8-C9 0°; C14-C15-O16-C17 168°; C15-C18-C19-O20 -63°; C18-C19-O20-H41 180° | 1.98
- 5: C1-N2-C3-C4 -164°; C6-C7-N8-C9 -179°; C14-C15-O16-C17 -64°; C15-C18-C19-O20 175°; C18-C19-O20-H41 -53° | 3.35

**CNc1cccc(N(C)C/C=C/[C@H]2CO[C@H]3CO[C@H]23)c1**

- 1: C1-N2-C3-C4 169°; C6-C7-N8-C9 -2°; C7-N8-C10-C11 -91°; N8-C10-C11-C12 5°; C11-C12-C13-C14 130° | 0.00
- 2: C1-N2-C3-C4 -164°; C6-C7-N8-C9 -169°; C7-N8-C10-C11 -71°; N8-C10-C11-C12 -119°; C11-C12-C13-C14 117° | 1.13
- 3: C1-N2-C3-C4 18°; C6-C7-N8-C9 17°; C7-N8-C10-C11 -70°; N8-C10-C11-C12 -122°; C11-C12-C13-C14 115° | 1.39
- 4: C1-N2-C3-C4 -17°; C6-C7-N8-C9 -170°; C7-N8-C10-C11 -69°; N8-C10-C11-C12 -117°; C11-C12-C13-C14 -124° | 2.08
- 5: C1-N2-C3-C4 163°; C6-C7-N8-C9 174°; C7-N8-C10-C11 -88°; N8-C10-C11-C12 130°; C11-C12-C13-C14 117° | 2.16